One bond to hydrogen stretched or pressed: calculated positions (Å) and forces (eV/Å, ±0.009); atoms in the order of the SMILES, hydrogens last

molecule,bond,relaxed length (Å),length (Å),"force on H, away from its neighbour (eV/Å)",energy above the relaxed shape (eV)
CC(=O)NCC(=O)CS(C)(=O)=O,C5–H18,1.09,1.31,-3.94,0.53
CO[C@](O)(Cl)Cc1ccco1,O4–H15,0.96,1.25,-5.54,1.12
CCCCCO,C2–H10,1.09,0.96,6.28,0.36
CC[C@@H]1CC[C@@H]([C@H]2CO2)CC1,C7–H23,1.08,0.94,6.43,0.37

CC(=O)NCC(=O)CS(C)(=O)=O

{"atoms": ["C", "C", "O", "N", "C", "C", "O", "C", "S", "C", "O", "O", "H", "H", "H", "H", "H", "H", "H", "H", "H", "H", "H"],
 "positions": [[-2.83, -1.5, 0.23], [-2.14, -0.64, -0.79], [-2.02, -0.97, -1.96], [-1.62, 0.53, -0.31], [-0.8, 1.36, -1.15], [0.69, 1.11, -1.03], [1.5, 1.98, -1.24], [1.15, -0.28, -0.63], [1.45, -0.36, 1.13], [2.94, 0.55, 1.33], [1.68, -1.73, 1.47], [0.39, 0.37, 1.78], [-3.1, -0.95, 1.13], [-3.72, -1.93, -0.22], [-2.17, -2.32, 0.5], [-1.53, 0.63, 0.69], [-0.97, 2.42, -0.94], [-1.13, 1.12, -2.39], [2.09, -0.52, -1.13], [0.41, -1.05, -0.84], [3.75, 0.01, 0.86], [2.82, 1.54, 0.9], [3.1, 0.61, 2.41]],
 "forces": [[-0.01, 0.03, 0.01], [-0.02, -0.06, -0.07], [-0.04, -0.04, 0.04], [0.03, 0.02, -0.27], [-0.77, -0.59, -3.12], [-0.18, -0.03, -0.23], [0.02, 0.02, 0.04], [0.0, 0.0, 0.03], [0.05, 0.0, -0.03], [-0.02, -0.01, 0.01], [-0.01, -0.01, 0.01], [-0.03, 0.01, 0.01], [0.01, -0.01, -0.01], [0.0, 0.0, -0.01], [0.0, -0.01, 0.0], [0.01, 0.03, -0.01], [-0.05, -0.02, -0.15], [1.0, 0.65, 3.76], [-0.01, 0.0, 0.0], [0.0, 0.0, -0.01], [0.01, 0.0, -0.01], [0.0, 0.0, -0.01], [0.0, 0.01, 0.0]]}

CO[C@](O)(Cl)Cc1ccco1

{"atoms": ["C", "O", "C", "O", "Cl", "C", "C", "C", "C", "C", "O", "H", "H", "H", "H", "H", "H", "H", "H", "H"],
 "positions": [[1.01, -0.04, 3.4], [-0.01, 0.28, 2.45], [0.3, 0.02, 1.15], [0.78, -1.26, 1.02], [1.61, 1.2, 0.57], [-0.96, 0.3, 0.33], [-0.76, 0.17, -1.14], [-0.96, 1.01, -2.18], [-0.56, 0.3, -3.36], [-0.14, -0.92, -2.94], [-0.26, -1.03, -1.59], [0.61, 0.24, 4.36], [1.91, 0.54, 3.19], [1.24, -1.1, 3.37], [0.83, -1.53, -0.2], [-1.71, -0.41, 0.68], [-1.29, 1.3, 0.55], [-1.33, 2.01, -2.12], [-0.58, 0.65, -4.38], [0.25, -1.79, -3.45]],
 "forces": [[0.0, -0.04, 0.0], [-0.02, 0.01, 0.1], [0.09, -0.36, -0.42], [0.3, -1.32, -5.0], [0.04, 0.11, -0.02], [0.01, 0.07, 0.02], [-0.05, 0.17, 0.15], [0.01, -0.06, 0.06], [0.01, -0.04, 0.02], [0.08, -0.04, -0.24], [0.05, -0.09, 0.04], [-0.01, 0.02, 0.01], [0.01, 0.0, -0.01], [0.0, 0.02, 0.0], [-0.48, 1.55, 5.32], [0.01, -0.01, 0.0], [-0.03, 0.01, -0.03], [-0.01, 0.0, 0.0], [0.0, -0.01, -0.01], [-0.01, 0.01, 0.01]]}

CCCCCO

{"atoms": ["C", "C", "C", "C", "C", "O", "H", "H", "H", "H", "H", "H", "H", "H", "H", "H", "H", "H"],
 "positions": [[-1.97, -1.42, 1.08], [-0.5, -1.07, 0.98], [-0.21, -0.04, -0.1], [1.26, 0.32, -0.21], [1.56, 1.31, -1.31], [0.98, 2.59, -1.09], [-2.34, -1.82, 0.14], [-2.57, -0.54, 1.32], [-2.16, -2.16, 1.86], [0.02, -1.86, 0.8], [-0.14, -0.68, 1.94], [-0.57, -0.42, -1.06], [-0.8, 0.86, 0.12], [1.84, -0.59, -0.4], [1.62, 0.73, 0.74], [2.63, 1.49, -1.38], [1.24, 0.91, -2.28], [0.03, 2.49, -1.13]],
 "forces": [[-0.07, 0.1, 0.02], [-3.14, 4.93, 1.18], [-0.05, 0.11, 0.02], [-0.01, -0.03, -0.02], [-0.01, 0.03, -0.01], [0.05, -0.01, -0.01], [0.0, 0.0, 0.0], [-0.01, -0.03, 0.0], [0.0, 0.0, 0.0], [3.32, -5.19, -1.21], [-0.06, 0.09, 0.02], [0.0, -0.01, -0.01], [0.01, 0.01, -0.02], [0.01, 0.01, 0.01], [0.0, 0.01, 0.01], [0.0, 0.0, 0.0], [0.0, 0.0, 0.01], [-0.03, -0.01, 0.0]]}

CC[C@@H]1CC[C@@H]([C@H]2CO2)CC1

{"atoms": ["C", "C", "C", "C", "C", "C", "C", "C", "O", "C", "C", "H", "H", "H", "H", "H", "H", "H", "H", "H", "H", "H", "H", "H", "H", "H", "H", "H", "H"],
 "positions": [[-0.59, -1.89, -3.26], [-1.0, -0.58, -2.6], [-0.74, -0.52, -1.1], [-1.3, 0.76, -0.5], [-1.06, 0.86, 1.0], [0.43, 0.75, 1.33], [0.66, 0.8, 2.81], [1.83, 1.48, 3.38], [0.53, 2.09, 3.42], [1.01, -0.54, 0.74], [0.75, -0.64, -0.76], [-1.06, -2.74, -2.77], [-0.88, -1.9, -4.31], [0.49, -2.04, -3.22], [-2.06, -0.41, -2.77], [-0.47, 0.26, -3.07], [-1.25, -1.37, -0.63], [-0.83, 1.62, -0.99], [-2.37, 0.83, -0.71], [-1.45, 1.79, 1.4], [-1.59, 0.05, 1.51], [0.95, 1.6, 0.88], [0.27, 0.1, 3.31], [2.53, 1.96, 2.71], [2.21, 1.17, 4.34], [2.08, -0.59, 0.95], [0.54, -1.4, 1.24], [1.28, 0.18, -1.27], [1.16, -1.57, -1.14]],
 "forces": [[-0.02, 0.0, -0.02], [-0.03, 0.02, 0.02], [0.01, 0.0, -0.02], [0.01, 0.02, -0.01], [-0.01, 0.0, 0.02], [0.11, 0.11, -0.04], [2.6, 4.48, -3.39], [0.0, 0.09, -0.08], [0.04, 0.1, 0.06], [0.0, 0.02, 0.0], [0.01, 0.03, -0.02], [0.0, 0.01, 0.0], [0.01, 0.0, 0.01], [0.01, -0.01, 0.0], [0.02, -0.01, 0.0], [0.0, 0.0, -0.01], [-0.01, -0.01, 0.01], [-0.01, -0.01, 0.01], [0.0, 0.0, 0.0], [-0.01, 0.0, 0.0], [0.0, 0.0, 0.0], [-0.01, -0.02, -0.02], [-2.68, -4.73, 3.44], [-0.02, -0.01, 0.03], [0.0, -0.01, 0.01], [0.0, 0.0, 0.0], [0.0, -0.02, 0.0], [0.0, -0.02, 0.02], [0.0, -0.01, 0.0]]}